Computed bonds broken and formed (isolated molecules, 298.15 K, bond dissociation enthalpies in kcal/mol, ±0.5 kcal/mol)

CCC(C)=NC + hydrogen peroxide (OO) -> methanol (CO) + CCC(O)=NC
Broken: C-C in CCC(C)=NC 87.1, O-O in hydrogen peroxide (OO) 50.1
Formed: C-O in methanol (CO) 91.8, C-O in CCC(O)=NC 104.4
ΔH = 137.2 - 196.2 = -59.0 kcal/mol

CCC(CCl)=NC + chlorine (ClCl) -> hydrogen chloride (Cl) + CN=C(CCl)CCCl
Broken: H-C in CCC(CCl)=NC 101.5, Cl-Cl in chlorine (ClCl) 57.8
Formed: H-Cl in hydrogen chloride (Cl) 103.0, C-Cl in CN=C(CCl)CCCl 84.9
ΔH = 159.3 - 187.9 = -28.6 kcal/mol

CCCC(C)=NC + hydrogen peroxide (OO) -> CN=C(C)CC(C)O + water (O)
Broken: C-H in CCCC(C)=NC 98.9, O-O in hydrogen peroxide (OO) 50.1
Formed: C-O in CN=C(C)CC(C)O 99.5, H-O in water (O) 118.6
ΔH = 149.0 - 218.1 = -69.1 kcal/mol